Computed geometry (isolated molecules, Å, at the energy minimum)

17
C7H8N2
H -0.682 -1.669 -1.977
H 2.740 -0.602 -2.293
H -1.969 1.542 3.535
C 0.587 0.809 0.701
H -2.560 0.141 1.920
C 0.953 -0.430 -1.343
H 0.928 1.500 1.458
H 1.541 -1.587 -2.906
C -1.135 -0.629 -0.154
H -2.125 -1.060 -0.074
C -0.696 0.265 0.821
C -0.325 -0.976 -1.226
C -1.576 0.618 1.937
N -1.219 1.426 2.860
H 2.387 0.901 -0.452
C 1.399 0.469 -0.364
N 1.753 -0.719 -2.443
SMILES: N=Cc1ccc(N)cc1

23
C9H12OS
H 3.593 -0.624 -0.782
C -1.705 -0.240 0.337
C 2.883 1.376 -1.100
O -0.693 -2.567 1.066
H -0.379 2.242 -1.413
C 0.492 1.614 -1.268
C 1.761 2.180 -1.276
C -1.973 -1.108 2.856
H 3.871 1.814 -1.108
H -2.709 -0.666 0.332
H -2.881 -1.590 2.498
H -2.159 -0.071 3.133
H -1.702 0.130 -1.765
H 1.332 -1.623 -0.763
H -1.743 0.797 0.676
H 1.874 3.245 -1.423
H -1.009 -1.420 -1.299
S -0.737 -1.165 1.556
C -1.054 -0.363 -1.039
H -1.568 -1.653 3.704
C 2.726 0.007 -0.919
C 1.455 -0.558 -0.913
C 0.325 0.240 -1.088
SMILES: C[S@@](=O)CCc1ccccc1

17
C4H9O2PS
C 0.941 0.680 -0.839
P 0.865 0.024 0.872
C -1.022 -1.670 0.397
O -1.715 -0.704 0.192
H -0.054 0.886 -1.228
O 0.298 -1.569 0.640
C 0.541 3.311 -0.164
H 0.054 2.929 0.730
S 1.880 2.218 -0.677
C -1.491 -3.092 0.401
H 0.988 4.277 0.056
H -0.922 -3.665 -0.329
H -2.548 -3.127 0.167
H 2.204 -0.411 0.894
H -0.184 3.423 -0.967
H 1.472 0.022 -1.524
H -1.306 -3.531 1.379
SMILES: CSC[P@@H]OC(C)=O

44
C16H25NOSi
C -0.213 -2.575 -2.365
H -1.797 2.715 -0.303
H 0.178 1.181 -1.450
C -0.829 -1.605 -1.531
C 2.174 0.597 -0.913
H 0.951 -3.964 -1.246
C 0.048 0.005 0.354
H 1.298 1.828 3.513
H -0.921 0.770 3.352
H 3.114 -1.088 -1.895
C -2.414 1.824 -0.184
O -2.033 -2.040 -3.341
H -0.752 3.544 2.026
H -2.805 -0.659 -2.036
C 0.018 -1.379 -0.307
H 0.651 -0.113 1.265
H 1.868 -3.189 -2.544
N -0.891 -2.852 -3.440
H 2.037 -2.175 -0.006
C 1.093 -3.031 -1.796
H 3.146 1.542 0.778
H -3.715 -0.458 1.754
H 0.797 2.000 -0.023
C -1.312 1.505 2.643
H -2.328 -1.483 2.110
C 1.409 -1.855 -0.838
C 0.758 1.035 -0.533
H -0.311 -2.106 0.445
H 1.570 -0.609 -2.575
H -2.284 1.834 3.024
C 0.879 2.679 2.992
H 4.132 0.322 -0.034
H -2.970 -1.414 0.472
C 3.119 0.570 0.284
C -0.377 2.663 2.539
Si -1.618 0.618 1.004
C -2.762 -0.818 1.361
C 2.109 -0.749 -1.632
H 1.514 3.542 2.856
H 2.820 -0.168 1.029
H -2.561 1.400 -1.178
H -3.389 2.141 0.191
C -1.968 -1.314 -2.199
H 2.568 1.330 -1.623
SMILES: C=CC[Si](C)(C)[C@@H]1C[C@@H](C)C[C@@H]2Cc3nocc3[C@@H]21

44
C16H25NOSi
H 0.295 1.176 3.412
C 0.072 0.133 3.177
C 2.655 -0.181 1.554
H 1.355 -0.210 -1.267
C 3.277 -0.974 2.657
O 0.498 2.838 -3.979
H 0.806 1.713 0.333
H -4.451 -0.072 -0.020
H -3.877 0.953 1.299
C 0.152 0.842 0.187
H -2.111 -0.656 0.610
C -0.506 -0.592 -3.347
C 3.891 -2.149 2.509
H -0.674 -2.364 1.157
H -1.458 1.640 1.398
H 1.197 3.471 -2.152
C 0.782 2.625 -2.671
Si 0.774 -0.358 1.517
C 0.396 -2.158 1.181
H -1.416 -0.844 -3.887
H 0.494 -0.487 3.970
H 2.897 0.880 1.666
H 0.840 -2.769 1.969
H -1.012 0.011 3.204
H -2.327 0.752 -2.072
H 3.054 -0.503 0.588
H -3.946 1.587 -0.346
H 0.284 -1.275 -3.666
H -0.561 -1.634 -1.413
C -0.059 0.824 -3.539
C -0.695 -0.627 -1.807
C 0.401 0.333 -1.240
C -2.302 0.232 -0.005
C 0.449 1.362 -2.332
H 0.825 -2.487 0.233
H 3.180 -0.564 3.658
C -1.295 1.312 0.369
N -0.048 1.664 -4.532
H -2.823 -0.904 -1.771
H 4.290 -2.684 3.358
H 4.014 -2.599 1.532
C -3.728 0.698 0.249
C -2.105 -0.138 -1.470
H -1.484 2.183 -0.270
SMILES: C=CC[Si](C)(C)[C@@H]1C[C@@H](C)C[C@H]2Cc3nocc3[C@H]21